Bonds broken and formed (computed, isolated molecules, 298.15 K, bond dissociation enthalpies in kJ/mol, from a machine-learned potential, ±2 kJ/mol)

CS(=O)(=O)CNC(=O)CCN + chlorine, ClCl -> hydrogen chloride, Cl + NCCC(=O)NCS(=O)(=O)CCl
Broken: H-C in CS(=O)(=O)CNC(=O)CCN 434.9, Cl-Cl in chlorine, ClCl 242.0
Formed: H-Cl in hydrogen chloride, Cl 431.1, C-Cl in NCCC(=O)NCS(=O)(=O)CCl 339.2
ΔH = 676.9 - 770.3 = -93.4 kJ/mol

C#CC=C(C)CC + hydrogen sulfide, S -> methanethiol, CS + C#CC=C(C)C
Broken: C-C in C#CC=C(C)CC 300.8, S-H in hydrogen sulfide, S 380.5
Formed: C-S in methanethiol, CS 311.1, C-H in C#CC=C(C)C 353.6
ΔH = 681.3 - 664.7 = 16.6 kJ/mol